Conformers (calculated, isolated molecules, atoms numbered as in the SMILES, hydrogens last, ±0.004 eV)

**C=C[C@H]1[N@@](CN)[C@@]1(C)C(N)=O**

conformer: shape | ΔE (eV)
1: C1-C2-C3-N4 128°; C3-N4-C5-N6 159°; N4-C5-N6-H18 172°; N4-C7-C9-N10 -53°; C7-C9-N10-H23 -180°; hydrogen bond N10-H···N6 2.04 Å | 0.000
2: C1-C2-C3-N4 146°; C3-N4-C5-N6 162°; N4-C5-N6-H18 51°; N4-C7-C9-N10 127°; C7-C9-N10-H23 -13° | 0.024
3: C1-C2-C3-N4 -115°; C3-N4-C5-N6 158°; N4-C5-N6-H18 53°; N4-C7-C9-N10 -38°; C7-C9-N10-H23 -175°; hydrogen bond N10-H···N6 1.97 Å | 0.078

**C=C[C@H]1N[C@H](C(=O)[C@H]2CNS[C@H]2C)C[C@](NCCN)(B(O)O)N1**

1: C1-C2-C3-N4 124°; N4-C5-C6-O7 -117°; C5-C6-C8-C9 118°; C14-C15-N16-C17 166°; C15-N16-C17-C18 -148°; hydrogen bond N10-H···O7 2.27 Å; hydrogen bond O22-H···N16 2.12 Å | 0.000
2: C1-C2-C3-N4 -143°; N4-C5-C6-O7 -72°; C5-C6-C8-C9 157°; C14-C15-N16-C17 -176°; C15-N16-C17-C18 -159°; hydrogen bond O21-H···O7 1.98 Å | 0.205
3: C1-C2-C3-N4 -9°; N4-C5-C6-O7 -82°; C5-C6-C8-C9 -35°; C14-C15-N16-C17 -63°; C15-N16-C17-C18 170°; C2 on C3 equatorial; C6 on C5 axial; N16 on C15 equatorial; B20 on C15 axial | 0.312
4: C1-C2-C3-N4 -115°; N4-C5-C6-O7 -30°; C5-C6-C8-C9 164°; C14-C15-N16-C17 -66°; C15-N16-C17-C18 173° | 0.424

**C=C[C@H]1N[C@@H](C(=O)[C@H]2CNS[C@H]2C)C[C@](NCCN)(B(O)O)N1**

1: C1-C2-C3-N4 -110°; N4-C5-C6-O7 -150°; C5-C6-C8-C9 49°; C14-C15-N16-C17 172°; C15-N16-C17-C18 169°; C2 on C3 equatorial; C6 on C5 equatorial; N16 on C15 equatorial; B20 on C15 axial; hydrogen bond O21-H···N16 2.23 Å | 0.000
2: C1-C2-C3-N4 -110°; N4-C5-C6-O7 -158°; C5-C6-C8-C9 153°; C14-C15-N16-C17 -79°; C15-N16-C17-C18 172°; C2 on C3 equatorial; C6 on C5 equatorial; N16 on C15 equatorial; B20 on C15 axial | 0.065
3: C1-C2-C3-N4 120°; N4-C5-C6-O7 -149°; C5-C6-C8-C9 149°; C14-C15-N16-C17 -79°; C15-N16-C17-C18 171°; C2 on C3 equatorial; C6 on C5 equatorial; N16 on C15 equatorial; B20 on C15 axial | 0.098

**C=C[C@H]1N[C@H](C(F)(F)F)OC[C@H]1CCc1cccc2ccccc12**

1: C1-C2-C3-N4 114°; N4-C5-C6-F7 65°; C11-C12-C13-C14 -173°; C12-C13-C14-C15 57°; C13-C14-C15-C16 -105°; C2 on C3 axial; C6 on C5 equatorial; C13 on C12 equatorial | 0.000
2: C1-C2-C3-N4 14°; N4-C5-C6-F7 -177°; C11-C12-C13-C14 -180°; C12-C13-C14-C15 176°; C13-C14-C15-C16 0°; C2 on C3 axial; C6 on C5 equatorial; C13 on C12 equatorial | 0.022
3: C1-C2-C3-N4 120°; N4-C5-C6-F7 64°; C11-C12-C13-C14 -70°; C12-C13-C14-C15 -178°; C13-C14-C15-C16 99°; C2 on C3 axial; C6 on C5 equatorial; C13 on C12 equatorial | 0.044
4: C1-C2-C3-N4 128°; N4-C5-C6-F7 176°; C11-C12-C13-C14 -55°; C12-C13-C14-C15 -172°; C13-C14-C15-C16 -101°; C2 on C3 equatorial; C6 on C5 axial; C13 on C12 axial | 0.099
5: C1-C2-C3-N4 123°; N4-C5-C6-F7 -176°; C11-C12-C13-C14 -72°; C12-C13-C14-C15 -69°; C13-C14-C15-C16 -11°; C2 on C3 axial; C6 on C5 equatorial; C13 on C12 equatorial | 0.106

**C=C[C@H]1N[C@H](C(F)(F)F)OC[C@@H]1CCc1cccc2ccccc12**

1: C1-C2-C3-N4 16°; N4-C5-C6-F7 -56°; C11-C12-C13-C14 69°; C12-C13-C14-C15 61°; C13-C14-C15-C16 -104°; C2 on C3 axial; C6 on C5 equatorial; C13 on C12 axial | 0.000
2: C1-C2-C3-N4 -140°; N4-C5-C6-F7 63°; C11-C12-C13-C14 58°; C12-C13-C14-C15 -176°; C13-C14-C15-C16 -104°; C2 on C3 axial; C6 on C5 equatorial; C13 on C12 axial | 0.015
3: C1-C2-C3-N4 -111°; N4-C5-C6-F7 -176°; C11-C12-C13-C14 71°; C12-C13-C14-C15 60°; C13-C14-C15-C16 -104°; C2 on C3 equatorial; C6 on C5 axial; C13 on C12 equatorial | 0.021
4: C1-C2-C3-N4 -140°; N4-C5-C6-F7 -56°; C11-C12-C13-C14 151°; C12-C13-C14-C15 60°; C13-C14-C15-C16 -104°; C2 on C3 axial; C6 on C5 equatorial; C13 on C12 axial | 0.022
5: C1-C2-C3-N4 -140°; N4-C5-C6-F7 64°; C11-C12-C13-C14 153°; C12-C13-C14-C15 59°; C13-C14-C15-C16 -105°; C2 on C3 axial; C6 on C5 equatorial; C13 on C12 axial | 0.023

**C=C[C@H]1N[C@@H](C(F)(F)F)OC[C@H]1CCc1cccc2ccccc12**

1: C1-C2-C3-N4 140°; N4-C5-C6-F7 55°; C11-C12-C13-C14 -95°; C12-C13-C14-C15 57°; C13-C14-C15-C16 -103°; C2 on C3 equatorial; C6 on C5 equatorial; C13 on C12 axial | 0.000
2: C1-C2-C3-N4 -7°; N4-C5-C6-F7 -56°; C11-C12-C13-C14 -94°; C12-C13-C14-C15 59°; C13-C14-C15-C16 -103°; C2 on C3 equatorial; C6 on C5 equatorial; C13 on C12 axial | 0.004
3: C1-C2-C3-N4 127°; N4-C5-C6-F7 64°; C11-C12-C13-C14 -51°; C12-C13-C14-C15 -171°; C13-C14-C15-C16 -99°; C2 on C3 equatorial; C6 on C5 equatorial; C13 on C12 axial | 0.017
4: C1-C2-C3-N4 -5°; N4-C5-C6-F7 65°; C11-C12-C13-C14 -145°; C12-C13-C14-C15 174°; C13-C14-C15-C16 -102°; C2 on C3 equatorial; C6 on C5 equatorial; C13 on C12 axial | 0.031
5: C1-C2-C3-N4 -8°; N4-C5-C6-F7 -175°; C11-C12-C13-C14 64°; C12-C13-C14-C15 179°; C13-C14-C15-C16 4°; C2 on C3 equatorial; C6 on C5 equatorial; C13 on C12 axial | 0.074